# Computed deprotonation enthalpies (gas phase, 298.15 K, machine-learned potential, ±0.017 eV)

## CPS

ion formed: atom | deprotonation enthalpy (eV)
CP[S-]: S | 14.793

## CPS(C)(=O)=O

[CH2-]S(=O)(=O)PC: C | 15.609

## CPS(C)=O

[CH2-]S(=O)PC: C | 16.023